Conformers, calculated (isolated molecules, atoms numbered as in the SMILES, hydrogens last, from a machine-learned potential, ±0.1 kcal/mol):

**C=C[C@H](CC#N)O/C=C/[S@](C)=O**

conformer: shape | relative energy (kcal/mol)
- 1: C1-C2-C3-C4 -99°; C2-C3-C4-C5 67°; C2-C3-O7-C8 -74°; C3-O7-C8-C9 1°; C8-C9-S10-C11 118° | 0.00
- 2: C1-C2-C3-C4 -122°; C2-C3-C4-C5 -56°; C2-C3-O7-C8 -69°; C3-O7-C8-C9 175°; C8-C9-S10-C11 117° | 0.54
- 3: C1-C2-C3-C4 -119°; C2-C3-C4-C5 64°; C2-C3-O7-C8 -69°; C3-O7-C8-C9 178°; C8-C9-S10-C11 116° | 0.61
- 4: C1-C2-C3-C4 -121°; C2-C3-C4-C5 64°; C2-C3-O7-C8 -70°; C3-O7-C8-C9 175°; C8-C9-S10-C11 116° | 0.62
- 5: C1-C2-C3-C4 -113°; C2-C3-C4-C5 -57°; C2-C3-O7-C8 -163°; C3-O7-C8-C9 -164°; C8-C9-S10-C11 116° | 1.39

**C=C[C@H](CC#N)O/C=C/[S@@](C)=O**

- 1: C1-C2-C3-C4 110°; C2-C3-C4-C5 59°; C2-C3-O7-C8 -79°; C3-O7-C8-C9 5°; C8-C9-S10-C11 -117° | 0.00
- 2: C1-C2-C3-C4 -123°; C2-C3-C4-C5 177°; C2-C3-O7-C8 -73°; C3-O7-C8-C9 179°; C8-C9-S10-C11 -117° | 0.58
- 3: C1-C2-C3-C4 -107°; C2-C3-C4-C5 73°; C2-C3-O7-C8 -159°; C3-O7-C8-C9 0°; C8-C9-S10-C11 -117° | 0.82
- 4: C1-C2-C3-C4 121°; C2-C3-C4-C5 61°; C2-C3-O7-C8 -161°; C3-O7-C8-C9 -171°; C8-C9-S10-C11 -120° | 1.23

**C=C[C@H](CC#N)O/C=C\[S@@](C)=O**

- 1: C1-C2-C3-C4 -118°; C2-C3-C4-C5 -179°; C2-C3-O7-C8 -72°; C3-O7-C8-C9 -178°; C8-C9-S10-C11 78° | 0.00
- 2: C1-C2-C3-C4 -113°; C2-C3-C4-C5 67°; C2-C3-O7-C8 -65°; C3-O7-C8-C9 165°; C8-C9-S10-C11 87° | 0.57
- 3: C1-C2-C3-C4 -122°; C2-C3-C4-C5 -58°; C2-C3-O7-C8 -80°; C3-O7-C8-C9 -116°; C8-C9-S10-C11 -74° | 0.95
- 4: C1-C2-C3-C4 -114°; C2-C3-C4-C5 -60°; C2-C3-O7-C8 -164°; C3-O7-C8-C9 -167°; C8-C9-S10-C11 80° | 1.47